# Computed proton affinities (gas phase, 298.15 K, ±0.5 kcal/mol)

## CC(C)(C)CCCN

ion formed: atom, proton affinity (kcal/mol)
CC(C)(C)CCC[NH3+]: N, 221.4

## CC(C)(C)CCCO

CC(C)(C)CCC[OH2+]: O, 190.4